Calculated geometry and vibrations (gas phase, Å, at the energy minimum)

Cc1ccc(CN=[N+]=[N-])cc1, C8H9N3:

Vibrational wavenumbers, cm⁻¹: 20, 28, 40, 106, 161, 248, 288, 364, 379, 413, 475, 544, 574, 651, 682, 724, 762, 828, 854, 856, 917, 964, 981, 986, 1019, 1041, 1065, 1131, 1203, 1224, 1235, 1246, 1282, 1329, 1351, 1372, 1418, 1444, 1497, 1502, 1505, 1556, 1626, 1666, 2170, 3040, 3046, 3108, 3130, 3132, 3169, 3170, 3185, 3188
Zero-point energy: 4.333 eV
Entropy at 298.15 K (vibrations below 60 cm^-1 counted as 60): 423.5 J/(mol K)
Rotational constants (GHz): 2.413, 0.649, 0.609

20
Cc1ccc(CN=[N+]=[N-])cc1 C8H9N3
C 1.159 0.513 -1.177
H 2.006 1.915 -2.569
C 2.316 1.070 -1.958
C -2.094 -1.067 1.179
H -1.762 1.472 0.269
H -2.947 -0.386 1.166
N -0.715 0.498 3.739
H 0.106 2.376 -1.058
C 1.128 -0.833 -0.807
C 0.077 -1.345 -0.060
H 0.071 -2.391 0.219
N -1.688 -1.323 2.584
C 0.105 1.330 -0.779
C -0.950 0.820 -0.027
N -1.191 -0.339 3.138
H 3.102 1.417 -1.286
H 2.749 0.314 -2.611
H -2.427 -2.034 0.813
H 1.935 -1.487 -1.112
C -0.977 -0.522 0.337

N#Cc1ccc(CN=[N+]=[N-])cc1, C8H6N4:

Vibrational wavenumbers, cm⁻¹: 14, 36, 86, 136, 170, 213, 314, 340, 406, 416, 498, 547, 564, 575, 655, 672, 706, 763, 829, 856, 865, 925, 976, 992, 997, 1041, 1129, 1199, 1216, 1227, 1236, 1282, 1321, 1350, 1372, 1444, 1505, 1548, 1615, 1662, 2172, 2282, 3049, 3134, 3185, 3189, 3212, 3213
Zero-point energy: 3.542 eV
Entropy at 298.15 K (vibrations below 60 cm^-1 counted as 60): 423.0 J/(mol K)
Rotational constants (GHz): 2.347, 0.490, 0.468

18
N#Cc1ccc(CN=[N+]=[N-])cc1 C8H6N4
N -2.613 -1.350 0.538
C 1.509 0.801 0.627
C 0.612 0.717 -1.620
N 3.134 3.141 -1.410
C -0.253 -0.291 -1.232
C 1.498 1.264 -0.687
C -0.246 -0.768 0.080
C 2.402 2.304 -1.086
H -1.229 -2.652 -0.223
C 0.635 -0.211 1.003
H 0.612 1.086 -2.635
C -1.216 -1.839 0.497
H -0.945 -0.713 -1.949
H 0.642 -0.573 2.023
H 2.195 1.231 1.342
N -3.029 0.492 1.963
H -0.936 -2.248 1.469
N -2.772 -0.391 1.300

[N-]=[N+]=NCB(O)O, CH4BN3O2:

Vibrational wavenumbers, cm⁻¹: 44, 94, 128, 245, 365, 444, 494, 571, 590, 637, 654, 817, 886, 973, 1031, 1068, 1207, 1260, 1301, 1413, 1457, 1475, 2182, 3025, 3071, 3814, 3859
Zero-point energy: 2.052 eV
Entropy at 298.15 K (vibrations below 60 cm^-1 counted as 60): 356.8 J/(mol K)
Rotational constants (GHz): 8.977, 1.233, 1.091

11
[N-]=[N+]=NCB(O)O CH4BN3O2
O 1.801 -0.313 -1.506
N -3.257 0.739 1.214
H -0.978 -0.566 -1.060
O 1.694 -0.511 0.839
H 2.717 -0.555 -1.354
N -2.174 0.461 1.025
N -0.985 0.143 0.944
H 1.069 -0.426 1.565
H -0.549 1.131 -0.887
B 1.095 -0.248 -0.348
C -0.435 0.144 -0.431

[N-]=[N+]=NCC1CCC1, C5H9N3:

Vibrational wavenumbers, cm⁻¹: 46, 78, 151, 208, 246, 393, 410, 571, 620, 683, 768, 798, 896, 917, 939, 944, 976, 988, 1074, 1134, 1168, 1205, 1233, 1261, 1263, 1274, 1278, 1294, 1313, 1364, 1398, 1483, 1491, 1500, 1519, 2170, 3021, 3050, 3054, 3069, 3072, 3116, 3120, 3121, 3136
Zero-point energy: 3.894 eV
Entropy at 298.15 K (vibrations below 60 cm^-1 counted as 60): 368.5 J/(mol K)
Rotational constants (GHz): 4.560, 1.291, 1.066

17
[N-]=[N+]=NCC1CCC1 C5H9N3
C 1.316 -0.525 0.741
N 1.772 1.575 1.499
H -2.723 -0.182 -0.718
N 1.436 2.541 1.993
H -0.569 1.821 -0.564
C -0.741 -1.285 -0.690
H -0.551 -2.033 -1.456
H -1.053 -1.783 0.229
H -1.064 0.852 0.838
H -1.641 0.136 -2.086
C 0.364 -0.246 -0.398
H 0.931 -0.032 -1.305
H 0.756 -0.730 1.659
N 2.268 0.581 0.967
C -1.683 -0.107 -1.026
H 1.933 -1.394 0.522
C -0.750 0.810 -0.207

[N-]=[N+]=NCC=O, C2H3N3O:

Vibrational wavenumbers, cm⁻¹: 89, 148, 224, 295, 562, 614, 700, 822, 851, 1003, 1087, 1254, 1324, 1364, 1405, 1466, 1793, 2188, 2936, 3004, 3110
Zero-point energy: 1.627 eV
Entropy at 298.15 K (vibrations below 60 cm^-1 counted as 60): 322.8 J/(mol K)
Rotational constants (GHz): 7.070, 3.094, 2.310

9
[N-]=[N+]=NCC=O C2H3N3O
N 0.889 0.931 0.334
C -1.021 -0.363 -0.612
H 0.976 -1.046 -0.444
C 0.465 -0.090 -0.610
H 0.758 0.255 -1.600
H -1.364 -1.036 -1.417
N 0.622 0.681 1.517
N 0.462 0.579 2.632
O -1.786 0.088 0.200